# Reaction thermochemistry, calculated (isolated molecules, 298.15 K, from a machine-learned potential, ±0.03 eV)

reaction	type	ΔH (eV)
C=C(C=CBr)C(=O)O -> C=CC=CBr + O=C=O	loss of carbon dioxide	-0.306
Cc1nc(C(=O)O)cs1 + CO -> COC(=O)c1csc(C)n1 + O	esterification with methanol	-0.149
CCCC(C(C)=O)C(=O)NCOC + ClCl -> CCCC(Cl)(C(C)=O)C(=O)NCOC + Cl	chlorination of a saturated carbon	-1.148
CN=CCC#N + ClCl -> CN=CC(Cl)C#N + Cl	chlorination of a saturated carbon	-0.979
CC(CCO)OC(=O)CCO + ClCl -> CC(CCO)OC(=O)C(Cl)CO + Cl	chlorination of a saturated carbon	-1.121
NCCNCC=O + C -> CC=O + CNCCN	exchange of groups with methane	0.164
c1ccc(-c2cnn[nH]2)cc1 + O[N+](=O)[O-] -> O=[N+]([O-])c1ccc(-c2cnn[nH]2)cc1 + O	nitration of the aromatic ring with nitric acid	-1.267
CC(=O)NCNC(C)=O + C -> CC + CC(=O)NCNC=O	exchange of groups with methane	0.400